Electron affinities of radicals (calculated, gas phase, 298.15 K, ±0.5 kcal/mol):

radical	anion	electron affinity (kcal/mol)
C[N]c1cccc(O)c1	C[N-]c1cccc(O)c1	39.2
CNc1cccc([O])c1	CNc1cccc([O-])c1	48.9
C[N]c1cccc(OC)c1	C[N-]c1cccc(OC)c1	37.5
C[N]c1cccc(S(C)(=O)=O)c1	C[N-]c1cccc(S(C)(=O)=O)c1	51.3
[CH2]S(=O)(=O)c1cccc(NC)c1	[CH2-]S(=O)(=O)c1cccc(NC)c1	52.3